## Geometry, computed (gas phase, Å, at the energy minimum)

### C[C@@H](ON[C@@]1([N+](=O)[O-])CO1)[P@](C)CB(O)O, C6H14BN2O6P

Rotational constants (GHz): 0.813, 0.323, 0.289

30
C[C@@H](ON[C@@]1([N+](=O)[O-])CO1)[P@](C)CB(O)O C6H14BN2O6P
C 0.6293 -1.9615 -1.8639
C 0.5210 -0.4897 -1.5242
O -0.0792 -0.2958 -0.2330
N -1.4910 -0.4801 -0.3368
C -1.9674 -0.6424 0.9822
N -3.4509 -0.8488 0.9381
O -3.9481 -1.5985 1.7557
O -4.0471 -0.1974 0.0961
C -1.2205 -1.1742 2.0980
O -1.6240 0.2311 2.0341
P 2.1436 0.4081 -1.5227
C 2.8730 -0.2424 0.0335
C 1.5579 2.0757 -0.9743
B 0.4654 2.1064 0.1580
O 0.8513 1.9343 1.4589
O -0.8270 2.4285 -0.2004
H 1.0312 -2.0850 -2.8682
H 1.2872 -2.4732 -1.1623
H -0.3548 -2.4251 -1.8217
H -0.1018 0.0241 -2.2649
H -1.8521 0.4032 -0.7017
H -0.1618 -1.3313 1.9573
H -1.7423 -1.7486 2.8482
H 3.1105 -1.2983 -0.0917
H 2.2241 -0.1022 0.8945
H 3.8087 0.2871 0.2104
H 2.4592 2.5931 -0.6359
H 1.2097 2.5961 -1.8677
H 0.1108 1.7849 2.0520
H -1.4147 2.5220 0.5523

### C[C@@H](ON[C@]1([N+](=O)[O-])CO1)[P@](C)CB(O)O, C6H14BN2O6P

Rotational constants (GHz): 0.607, 0.332, 0.261

30
C[C@@H](ON[C@]1([N+](=O)[O-])CO1)[P@](C)CB(O)O C6H14BN2O6P
C 1.0950 -2.7002 -0.6151
C 0.7918 -1.2989 -0.1250
O -0.0012 -0.5865 -1.0899
N 0.8455 -0.1122 -2.1487
C 0.8855 1.2858 -1.9870
N -0.4765 1.9561 -2.0716
O -1.2471 1.4613 -2.8781
O -0.6823 2.9314 -1.3799
C 2.0298 2.1078 -2.3540
O 1.6829 1.7919 -0.9887
P -0.0992 -1.2699 1.4975
C -1.7840 -1.7842 0.9849
C -0.3538 0.5367 1.6953
B -1.1144 0.8954 3.0390
O -1.9754 1.9457 3.1331
O -0.9394 0.1833 4.1860
H 0.1746 -3.2651 -0.7591
H 1.6260 -2.6536 -1.5651
H 1.7186 -3.2274 0.1053
H 1.7182 -0.7407 0.0318
H 0.3285 -0.3309 -2.9947
H 2.9157 1.6129 -2.7253
H 1.8595 3.1394 -2.6301
H -2.4498 -1.6593 1.8389
H -2.1547 -1.1916 0.1502
H -1.7894 -2.8384 0.7126
H 0.6434 0.9882 1.7501
H -0.8423 0.9599 0.8149
H -2.0616 2.4224 2.3080
H -0.3438 -0.5594 4.0648